## Bond lengths and angles of CC(=O)CC[C@@H](CC=O)OC(C)=O, computed (gas phase, atoms numbered as in the SMILES, hydrogens last)

bond: length (Å)
C1-C2: 1.508
C2=O3: 1.213
C2-C4: 1.515
C4-C5: 1.530
C5-C6: 1.515
C6-C7: 1.516
C7-C8: 1.503
C8=O9: 1.207
C6-O10: 1.442
O10-C11: 1.353
C11-C12: 1.496
C11=O13: 1.203

angle: value (degrees)
C1-C2-O3: 121.4
C1-C2-C4: 117.2
O3-C2-C4: 121.4
C2-C4-C5: 115.0
C4-C5-C6: 112.3
C5-C6-C7: 113.9
C5-C6-O10: 105.8
C7-C6-O10: 109.1
C6-C7-C8: 113.9
C7-C8-O9: 124.5
C6-O10-C11: 116.4
O10-C11-C12: 110.6
O10-C11-O13: 123.2
C12-C11-O13: 126.3